Calculated reaction enthalpies from bond strengths (gas phase, 298.15 K, bond dissociation enthalpies in kcal/mol, from a machine-learned potential, ±0.5 kcal/mol)

C=CCC(=O)C(=O)C(F)(F)F + [H][H] → CC(=O)C(=O)C(F)(F)F + C=C
Broken: C-C in C=CCC(=O)C(=O)C(F)(F)F 92.8, H-H in [H][H] 104.1
Formed: C-H in CC(=O)C(=O)C(F)(F)F 95.3, C-H in C=C 110.5
ΔH = 196.9 - 205.8 = -8.9 kcal/mol